## Calculated geometry (gas phase, Å, at the energy minimum)

22
C7H11NO3
C 0.1623 -0.7624 -1.1959
O -0.1954 1.5645 -1.4771
H -1.3346 -0.4136 0.3003
C -0.2809 -0.1696 0.1367
C -0.2363 1.3399 -0.1317
C -0.2670 -0.4182 2.5372
C -1.6839 0.1388 -2.6949
H 1.8217 0.9780 1.6214
H 2.3406 -0.6299 2.1633
C 1.8064 -0.0916 1.3826
H -0.3939 0.6417 2.7822
N 0.4570 -0.6301 1.2902
H -0.3111 -1.7143 -1.4170
C -0.2642 0.3138 -2.1834
H -2.2216 1.0809 -2.8951
O -2.1920 -0.9380 -2.8764
H 1.2425 -0.8882 -1.2162
H 0.2819 -0.9004 3.3446
H 2.3430 -0.2473 0.4484
H -1.2487 -0.8851 2.4685
H 0.3957 0.3964 -3.0473
O -0.2217 2.2347 0.6594
SMILES: CN(C)[C@@H]1C[C@@H](C=O)OC1=O

25
C7H14N2O2
H -1.8169 -0.2640 0.6132
C 0.2739 -2.1277 1.0016
H -0.7252 -0.9123 -1.4463
N 0.3669 -0.9202 1.8064
H 0.3391 1.1141 1.7869
H 1.6145 -0.0325 3.2278
C 1.5744 -0.9353 2.6210
H 1.0799 -2.2063 0.2608
H -0.6845 -2.1720 0.4894
H -0.9733 0.6253 -3.2344
O 1.5980 0.5836 -2.0999
H -2.3715 0.8441 -2.1805
H 2.4862 -0.9895 2.0165
C 0.2281 0.2956 1.0801
H -1.4200 1.4356 0.3118
C 0.8773 0.4234 -1.1533
H -1.6279 2.9803 -2.5717
O 1.3181 0.4950 0.1155
N -0.9978 2.4009 -2.0360
C -1.0504 0.4140 0.2476
H 0.3380 -2.9892 1.6629
H 1.5433 -1.7968 3.2853
C -1.2934 0.9877 -2.2541
H -0.0623 2.6039 -2.3657
C -0.6145 0.1424 -1.1845
SMILES: CN(C)[C@@H]1C[C@@H](CN)C(=O)O1